# Proton affinities of NC(OCc1nc[nH]n1)OC(F)(F)F, calculated (gas phase, 298.15 K, machine-learned potential, ±0.6 kcal/mol)

ion formed: atom; proton affinity (kcal/mol)
NC(OCc1n[nH]c[nH+]1)OC(F)(F)F: N; 222.6
[NH3+]C(OCc1nc[nH]n1)OC(F)(F)F: N; 221.4
NC(OCc1nc[nH][nH+]1)OC(F)(F)F: N; 215.0